# Calculated isomers of C10H11F3 (gas phase, 298.15 K, machine-learned potential, ±2 kJ/mol)

isomer	enthalpy above the lowest of these (kJ/mol)
C[C@H](CC(F)(F)F)c1ccccc1	0.0
Cc1ccc([C@H](F)CC(F)F)cc1	42.4
C=CC/C=C/C=C/C=C/C(F)(F)F	214.5